Reaction thermochemistry (computed, gas phase, 298.15 K, ±0.5 to 1.2 kcal/mol)

reaction: heat of reaction (kcal/mol)
- C=CC(OC(=O)CC(=O)OC)C(N)=O + hydrogen chloride, Cl → COC(=O)CC(=O)OC(C(N)=O)C(C)Cl: -13.0
- C=CC(OC(=O)CC(=O)OC)C(N)=O + water, O → COC(=O)CC(=O)OC(C(N)=O)C(C)O: -11.6
- COc1cccc(CC(C)(C)C)c1 + chlorine, ClCl → COc1cc(CC(C)(C)C)ccc1Cl + hydrogen chloride, Cl: -27.8
- COc1cccc(CC(C)(C)C)c1 + methane, C → neopentane, CC(C)(C)C + COc1cccc(C)c1: 2.6
- SN1CCN=N1 + chlorine, ClCl → SN1N=NCC1Cl + hydrogen chloride, Cl: -33.1
- SN1CCN=N1 + chlorine, ClCl → SN1CC(Cl)N=N1 + hydrogen chloride, Cl: -28.1
- C=CC(OC)OC(C)=N + hydrogen bromide, Br → COC(CCBr)OC(C)=N: -19.4
- C=CC(OC)OC(C)=N + water, O → COC(OC(C)=N)C(C)O: -14.3
- COC(=O)C1CCCC(SC)C1 + chlorine, ClCl → COC(=O)C1CCC(Cl)C(SC)C1 + hydrogen chloride, Cl: -31.1
- COC(=O)C1CCCC(SC)C1 + water, O → methanol, CO + CSC1CCCC(C(=O)O)C1: 4.9
- C=CCNC(=O)NCCN + hydrogen bromide, Br → CC(Br)CNC(=O)NCCN: -20.1
- C=CCNC(=O)NCCN + water, O → C=CCNC(=O)O + NCCN: 4.9
- CC(=O)CC(Br)CCCC(=O)O + methanol, CO → COC(=O)CCCC(Br)CC(C)=O + water, O: -5.2
- CC(=O)CC(Br)CCCC(=O)O + chlorine, ClCl → CC(=O)CC(Br)CC(Cl)CC(=O)O + hydrogen chloride, Cl: -28.5
- CN(C)CNCC(N)=O + water, O → CN(C)CNCC(=O)O + ammonia, N: 1.1
- CN(C)CNCC(N)=O + methane, C → acetamide, CC(N)=O + CNCN(C)C: 5.8
- SC1CCCCCN1 + chlorine, ClCl → SC1NCCCCC1Cl + hydrogen chloride, Cl: -31.3
- SC1CCCCCN1 + chlorine, ClCl → SC1(Cl)CCCCCN1 + hydrogen chloride, Cl: -35.1
- OC(O)(CF)C1CC1 + methane, C → methylcyclopropane, CC1CC1 + OC(O)CF: 9.1
- OC(O)(CF)C1CC1 + chlorine, ClCl → OC(O)(C(F)Cl)C1CC1 + hydrogen chloride, Cl: -29.5
- CCOC1CCC(NC(=O)c2ccccc2)c2ccccc2S1 + methane, C → ethane, CC + COC1CCC(NC(=O)c2ccccc2)c2ccccc2S1: 5.2
- CCOC1CCC(NC(=O)c2ccccc2)c2ccccc2S1 + water, O → CCOC1CCC(N)c2ccccc2S1 + benzoic acid, O=C(O)c1ccccc1: 5.5
- OCc1nc(Cl)cs1 + chlorine, ClCl → OCc1nc(Cl)c(Cl)s1 + hydrogen chloride, Cl: -23.6
- OCc1nc(Cl)cs1 + methane, C → methanol, CO + Cc1nc(Cl)cs1: 4.2